Bonds broken and formed, calculated (isolated molecules, 298.15 K, bond dissociation enthalpies in kJ/mol, ±2 kJ/mol)

COC(=O)CCCCCO + ammonia, N → COC(=O)CN + 1-butanol, CCCCO
Broken: C-C in COC(=O)CCCCCO 369.1, N-H in ammonia, N 448.6
Formed: C-N in COC(=O)CN 344.8, C-H in 1-butanol, CCCCO 424.6
ΔH = 817.7 - 769.4 = 48.3 kJ/mol

COC(=O)CCCCCl + chlorine, ClCl → dichloromethane, ClCCl + COC(=O)CCCCl
Broken: C-C in COC(=O)CCCCCl 374.1, Cl-Cl in chlorine, ClCl 242.0
Formed: C-Cl in dichloromethane, ClCCl 329.8, C-Cl in COC(=O)CCCCl 360.3
ΔH = 616.1 - 690.1 = -74.0 kJ/mol